Bonds broken and formed, computed (gas phase, 298.15 K, bond dissociation enthalpies in kcal/mol, ±0.4 kcal/mol)

Fc1nnns1 + ammonia, N → Nc1nnns1 + hydrogen fluoride, F
Broken: C-F in Fc1nnns1 122.4, N-H in ammonia, N 107.2
Formed: C-N in Nc1nnns1 110.9, F-H in hydrogen fluoride, F 136.3
ΔH = 229.6 - 247.2 = -17.6 kcal/mol